**Calculated conformers of CN1CCC[C@H](N(C)C)C1 (isolated molecules, atoms numbered as in the SMILES, hydrogens last, ±0.004 eV)**

conformer	shape	ΔE (eV)
1	C5-C6-N7-C8 -179°; C1 on N2 equatorial; N7 on C6 equatorial	0.000
2	C5-C6-N7-C8 -72°; C1 on N2 equatorial; N7 on C6 equatorial	0.011
3	C5-C6-N7-C8 71°; C1 on N2 equatorial; N7 on C6 axial	0.106
4	C5-C6-N7-C8 -76°; C1 on N2 equatorial; N7 on C6 axial	0.152
5	C5-C6-N7-C8 55°; C1 on N2 axial; N7 on C6 axial	0.173